Calculated conformers (gas phase, atoms numbered as in the SMILES, hydrogens last, from a machine-learned potential, ±0.1 kcal/mol)

O=S(=O)(CCO)NCC(F)(F)F:

conformer: shape | energy above the lowest (kcal/mol)
- 1: O1-S2-C4-C5 -177°; S2-C4-C5-O6 72°; C4-C5-O6-H17 -56°; O1-S2-N7-C8 -19°; S2-N7-C8-C9 -117°; hydrogen bond O6-H···O3 2.08 Å | 0.00
- 2: O1-S2-C4-C5 -170°; S2-C4-C5-O6 81°; C4-C5-O6-H17 -67°; O1-S2-N7-C8 26°; S2-N7-C8-C9 174° | 2.01
- 3: O1-S2-C4-C5 -76°; S2-C4-C5-O6 -75°; C4-C5-O6-H17 59°; O1-S2-N7-C8 141°; S2-N7-C8-C9 -100°; hydrogen bond O6-H···O3 2.11 Å | 2.01
- 4: O1-S2-C4-C5 56°; S2-C4-C5-O6 -75°; C4-C5-O6-H17 58°; O1-S2-N7-C8 -169°; S2-N7-C8-C9 143°; hydrogen bond O6-H···O1 2.11 Å | 2.46

O=S(=O)(CCO)NCO:

- 1: O1-S2-C4-C5 -77°; S2-C4-C5-O6 -76°; C4-C5-O6-H14 60°; O1-S2-N7-C8 147°; S2-N7-C8-O9 -72°; hydrogen bond O6-H···O3 2.11 Å; hydrogen bond O9-H···O3 2.22 Å | 0.00
- 2: O1-S2-C4-C5 64°; S2-C4-C5-O6 -179°; C4-C5-O6-H14 -179°; O1-S2-N7-C8 14°; S2-N7-C8-O9 -71°; hydrogen bond O9-H···O1 2.20 Å | 2.48
- 3: O1-S2-C4-C5 77°; S2-C4-C5-O6 75°; C4-C5-O6-H14 -58°; O1-S2-N7-C8 43°; S2-N7-C8-O9 76°; hydrogen bond O6-H···O3 2.10 Å | 2.73
- 4: O1-S2-C4-C5 77°; S2-C4-C5-O6 75°; C4-C5-O6-H14 -57°; O1-S2-N7-C8 -173°; S2-N7-C8-O9 -80°; hydrogen bond O6-H···O3 2.09 Å | 2.76
- 5: O1-S2-C4-C5 -67°; S2-C4-C5-O6 180°; C4-C5-O6-H14 78°; O1-S2-N7-C8 145°; S2-N7-C8-O9 -71°; hydrogen bond O9-H···O3 2.21 Å | 2.98